# Bond lengths and angles (computed, isolated molecules, atoms numbered as in the SMILES, hydrogens last)

## N[C@@H]1NCC[C@H](Oc2nccnc2/C=C\c2ccccc2)S1

{"bond": "N1-C2", "length_angstrom": 1.450}
{"bond": "C2-N3", "length_angstrom": 1.437}
{"bond": "N3-C4", "length_angstrom": 1.461}
{"bond": "C4-C5", "length_angstrom": 1.524}
{"bond": "C5-C6", "length_angstrom": 1.516}
{"bond": "C6-O7", "length_angstrom": 1.427}
{"bond": "O7-C8", "length_angstrom": 1.348}
{"bond": "C8:N9", "length_angstrom": 1.315}
{"bond": "N9:C10", "length_angstrom": 1.341}
{"bond": "C10:C11", "length_angstrom": 1.382}
{"bond": "C11:N12", "length_angstrom": 1.339}
{"bond": "N12:C13", "length_angstrom": 1.329}
{"bond": "C13-C14", "length_angstrom": 1.468}
{"bond": "C14=C15", "length_angstrom": 1.343}
{"bond": "C15-C16", "length_angstrom": 1.471}
{"bond": "C16:C17", "length_angstrom": 1.397}
{"bond": "C17:C18", "length_angstrom": 1.390}
{"bond": "C18:C19", "length_angstrom": 1.390}
{"bond": "C19:C20", "length_angstrom": 1.393}
{"bond": "C20:C21", "length_angstrom": 1.387}
{"bond": "C6-S22", "length_angstrom": 1.813}
{"bond": "S22-C2", "length_angstrom": 1.844}
{"bond": "C13:C8", "length_angstrom": 1.415}
{"bond": "C21:C16", "length_angstrom": 1.398}

{"angle": "N1-C2-N3", "value_degrees": 108.3}
{"angle": "N1-C2-S22", "value_degrees": 109.3}
{"angle": "N3-C2-S22", "value_degrees": 115.9}
{"angle": "C2-N3-C4", "value_degrees": 114.7}
{"angle": "N3-C4-C5", "value_degrees": 113.9}
{"angle": "C4-C5-C6", "value_degrees": 113.0}
{"angle": "C5-C6-O7", "value_degrees": 106.1}
{"angle": "C5-C6-S22", "value_degrees": 112.8}
{"angle": "O7-C6-S22", "value_degrees": 112.5}
{"angle": "C6-O7-C8", "value_degrees": 117.3}
{"angle": "O7-C8-N9", "value_degrees": 120.2}
{"angle": "O7-C8-C13", "value_degrees": 116.4}
{"angle": "N9-C8-C13", "value_degrees": 123.4}
{"angle": "C8-N9-C10", "value_degrees": 116.0}

## C[C@@H](Cl)C=O

{"bond": "C1-C2", "length_angstrom": 1.508}
{"bond": "C2-Cl3", "length_angstrom": 1.793}
{"bond": "C2-C4", "length_angstrom": 1.516}
{"bond": "C4=O5", "length_angstrom": 1.203}

{"angle": "C1-C2-Cl3", "value_degrees": 111.5}
{"angle": "C1-C2-C4", "value_degrees": 113.5}
{"angle": "Cl3-C2-C4", "value_degrees": 106.5}
{"angle": "C2-C4-O5", "value_degrees": 122.9}

## C[C@@]1(F)SCCC[C@@H]1C(=O)CN(O)/C(=C\C=N/O)c1nnsn1

{"bond": "C1-C2", "length_angstrom": 1.512}
{"bond": "C2-F3", "length_angstrom": 1.403}
{"bond": "C2-S4", "length_angstrom": 1.804}
{"bond": "S4-C5", "length_angstrom": 1.809}
{"bond": "C5-C6", "length_angstrom": 1.519}
{"bond": "C6-C7", "length_angstrom": 1.524}
{"bond": "C7-C8", "length_angstrom": 1.531}
{"bond": "C8-C9", "length_angstrom": 1.522}
{"bond": "C9=O10", "length_angstrom": 1.212}
{"bond": "C9-C11", "length_angstrom": 1.516}
{"bond": "C11-N12", "length_angstrom": 1.453}
{"bond": "N12-O13", "length_angstrom": 1.433}
{"bond": "N12-C14", "length_angstrom": 1.420}
{"bond": "C14=C15", "length_angstrom": 1.346}
{"bond": "C15-C16", "length_angstrom": 1.450}
{"bond": "C16=N17", "length_angstrom": 1.285}
{"bond": "N17-O18", "length_angstrom": 1.397}
{"bond": "C14-C19", "length_angstrom": 1.470}
{"bond": "C19:N20", "length_angstrom": 1.376}
{"bond": "N20:N21", "length_angstrom": 1.290}
{"bond": "N21:S22", "length_angstrom": 1.658}
{"bond": "S22:N23", "length_angstrom": 1.613}
{"bond": "C8-C2", "length_angstrom": 1.537}
{"bond": "N23:C19", "length_angstrom": 1.321}

{"angle": "C1-C2-F3", "value_degrees": 107.7}
{"angle": "C1-C2-S4", "value_degrees": 108.3}
{"angle": "C1-C2-C8", "value_degrees": 113.5}
{"angle": "F3-C2-S4", "value_degrees": 108.6}
{"angle": "F3-C2-C8", "value_degrees": 107.6}
{"angle": "S4-C2-C8", "value_degrees": 111.1}
{"angle": "C2-S4-C5", "value_degrees": 98.8}
{"angle": "S4-C5-C6", "value_degrees": 112.6}
{"angle": "C5-C6-C7", "value_degrees": 111.9}
{"angle": "C6-C7-C8", "value_degrees": 112.1}
{"angle": "C7-C8-C9", "value_degrees": 112.4}
{"angle": "C7-C8-C2", "value_degrees": 112.2}
{"angle": "C9-C8-C2", "value_degrees": 111.4}
{"angle": "C8-C9-O10", "value_degrees": 120.3}

## C[C@@]1(F)SCCC[C@@H]1C(=O)CN(O)/C(=C\C=N\O)c1nnsn1

{"bond": "C1-C2", "length_angstrom": 1.514}
{"bond": "C2-F3", "length_angstrom": 1.392}
{"bond": "C2-S4", "length_angstrom": 1.807}
{"bond": "S4-C5", "length_angstrom": 1.808}
{"bond": "C5-C6", "length_angstrom": 1.518}
{"bond": "C6-C7", "length_angstrom": 1.522}
{"bond": "C7-C8", "length_angstrom": 1.530}
{"bond": "C8-C9", "length_angstrom": 1.521}
{"bond": "C9=O10", "length_angstrom": 1.211}
{"bond": "C9-C11", "length_angstrom": 1.516}
{"bond": "C11-N12", "length_angstrom": 1.452}
{"bond": "N12-O13", "length_angstrom": 1.418}
{"bond": "N12-C14", "length_angstrom": 1.406}
{"bond": "C14=C15", "length_angstrom": 1.353}
{"bond": "C15-C16", "length_angstrom": 1.445}
{"bond": "C16=N17", "length_angstrom": 1.285}
{"bond": "N17-O18", "length_angstrom": 1.394}
{"bond": "C14-C19", "length_angstrom": 1.471}
{"bond": "C19:N20", "length_angstrom": 1.379}
{"bond": "N20:N21", "length_angstrom": 1.286}
{"bond": "N21:S22", "length_angstrom": 1.660}
{"bond": "S22:N23", "length_angstrom": 1.617}
{"bond": "C8-C2", "length_angstrom": 1.540}
{"bond": "N23:C19", "length_angstrom": 1.322}

{"angle": "C1-C2-F3", "value_degrees": 107.6}
{"angle": "C1-C2-S4", "value_degrees": 107.8}
{"angle": "C1-C2-C8", "value_degrees": 114.0}
{"angle": "F3-C2-S4", "value_degrees": 109.0}
{"angle": "F3-C2-C8", "value_degrees": 107.3}
{"angle": "S4-C2-C8", "value_degrees": 111.1}
{"angle": "C2-S4-C5", "value_degrees": 98.7}
{"angle": "S4-C5-C6", "value_degrees": 112.3}
{"angle": "C5-C6-C7", "value_degrees": 112.0}
{"angle": "C6-C7-C8", "value_degrees": 113.1}
{"angle": "C7-C8-C9", "value_degrees": 109.4}
{"angle": "C7-C8-C2", "value_degrees": 112.3}
{"angle": "C9-C8-C2", "value_degrees": 110.5}
{"angle": "C8-C9-O10", "value_degrees": 122.1}

## C[C@@]1(F)SCCC[C@H]1C(=O)CN(O)/C(=C/C=N/O)c1nnsn1

{"bond": "C1-C2", "length_angstrom": 1.511}
{"bond": "C2-F3", "length_angstrom": 1.401}
{"bond": "C2-S4", "length_angstrom": 1.807}
{"bond": "S4-C5", "length_angstrom": 1.808}
{"bond": "C5-C6", "length_angstrom": 1.519}
{"bond": "C6-C7", "length_angstrom": 1.525}
{"bond": "C7-C8", "length_angstrom": 1.539}
{"bond": "C8-C9", "length_angstrom": 1.521}
{"bond": "C9=O10", "length_angstrom": 1.214}
{"bond": "C9-C11", "length_angstrom": 1.516}
{"bond": "C11-N12", "length_angstrom": 1.452}
{"bond": "N12-O13", "length_angstrom": 1.414}
{"bond": "N12-C14", "length_angstrom": 1.403}
{"bond": "C14=C15", "length_angstrom": 1.349}
{"bond": "C15-C16", "length_angstrom": 1.443}
{"bond": "C16=N17", "length_angstrom": 1.283}
{"bond": "N17-O18", "length_angstrom": 1.399}
{"bond": "C14-C19", "length_angstrom": 1.473}
{"bond": "C19:N20", "length_angstrom": 1.378}
{"bond": "N20:N21", "length_angstrom": 1.292}
{"bond": "N21:S22", "length_angstrom": 1.654}
{"bond": "S22:N23", "length_angstrom": 1.614}
{"bond": "C8-C2", "length_angstrom": 1.539}
{"bond": "N23:C19", "length_angstrom": 1.322}

{"angle": "C1-C2-F3", "value_degrees": 108.0}
{"angle": "C1-C2-S4", "value_degrees": 108.4}
{"angle": "C1-C2-C8", "value_degrees": 112.8}
{"angle": "F3-C2-S4", "value_degrees": 107.6}
{"angle": "F3-C2-C8", "value_degrees": 104.4}
{"angle": "S4-C2-C8", "value_degrees": 115.2}
{"angle": "C2-S4-C5", "value_degrees": 98.7}
{"angle": "S4-C5-C6", "value_degrees": 112.2}
{"angle": "C5-C6-C7", "value_degrees": 111.9}
{"angle": "C6-C7-C8", "value_degrees": 116.5}
{"angle": "C7-C8-C9", "value_degrees": 114.0}
{"angle": "C7-C8-C2", "value_degrees": 113.5}
{"angle": "C9-C8-C2", "value_degrees": 113.1}
{"angle": "C8-C9-O10", "value_degrees": 119.7}

## O=C(COc1ccccc1)SCCCO

{"bond": "O1=C2", "length_angstrom": 1.213}
{"bond": "C2-C3", "length_angstrom": 1.523}
{"bond": "C3-O4", "length_angstrom": 1.404}
{"bond": "O4-C5", "length_angstrom": 1.372}
{"bond": "C5:C6", "length_angstrom": 1.391}
{"bond": "C6:C7", "length_angstrom": 1.395}
{"bond": "C7:C8", "length_angstrom": 1.386}
{"bond": "C8:C9", "length_angstrom": 1.394}
{"bond": "C9:C10", "length_angstrom": 1.385}
{"bond": "C2-S11", "length_angstrom": 1.755}
{"bond": "S11-C12", "length_angstrom": 1.810}
{"bond": "C12-C13", "length_angstrom": 1.523}
{"bond": "C13-C14", "length_angstrom": 1.520}
{"bond": "C14-O15", "length_angstrom": 1.414}
{"bond": "C10:C5", "length_angstrom": 1.393}

{"angle": "O1-C2-C3", "value_degrees": 120.6}
{"angle": "O1-C2-S11", "value_degrees": 125.4}
{"angle": "C3-C2-S11", "value_degrees": 113.9}
{"angle": "C2-C3-O4", "value_degrees": 113.8}
{"angle": "C3-O4-C5", "value_degrees": 117.1}
{"angle": "O4-C5-C6", "value_degrees": 124.4}
{"angle": "O4-C5-C10", "value_degrees": 115.2}
{"angle": "C6-C5-C10", "value_degrees": 120.5}
{"angle": "C5-C6-C7", "value_degrees": 119.1}
{"angle": "C6-C7-C8", "value_degrees": 120.9}
{"angle": "C7-C8-C9", "value_degrees": 119.3}
{"angle": "C8-C9-C10", "value_degrees": 120.5}
{"angle": "C9-C10-C5", "value_degrees": 119.7}
{"angle": "C2-S11-C12", "value_degrees": 100.3}